**Bond lengths and angles (calculated, gas phase, atoms numbered as in the SMILES, hydrogens last)**

CP(C)/C(O)=C/C(=O)Cc1cccs1

| bond | length (Å) |
| --- | --- |
| C1-P2 | 1.833 |
| P2-C3 | 1.836 |
| P2-C4 | 1.827 |
| C4-O5 | 1.330 |
| C4=C6 | 1.365 |
| C6-C7 | 1.441 |
| C7=O8 | 1.239 |
| C7-C9 | 1.521 |
| C9-C10 | 1.497 |
| C10:C11 | 1.368 |
| C11:C12 | 1.422 |
| C12:C13 | 1.366 |
| C13:S14 | 1.712 |
| S14:C10 | 1.719 |
| C1-H15 | 1.089 |
| C1-H16 | 1.090 |
| C1-H17 | 1.090 |
| C3-H18 | 1.089 |
| C3-H19 | 1.088 |
| C3-H20 | 1.090 |
| O5-H21 | 0.994 |
| C6-H22 | 1.077 |
| C9-H23 | 1.093 |
| C9-H24 | 1.089 |
| C11-H25 | 1.080 |
| C12-H26 | 1.079 |
| C13-H27 | 1.076 |

| angle | value (degrees) |
| --- | --- |
| C1-P2-C3 | 100.6 |
| C1-P2-C4 | 100.4 |
| C3-P2-C4 | 98.1 |
| P2-C4-O5 | 112.9 |
| P2-C4-C6 | 124.8 |
| O5-C4-C6 | 122.2 |
| C4-C6-C7 | 120.5 |
| C6-C7-O8 | 122.4 |
| C6-C7-C9 | 118.9 |
| O8-C7-C9 | 118.6 |
| C7-C9-C10 | 114.0 |
| C9-C10-C11 | 127.6 |
| C9-C10-S14 | 121.7 |
| C11-C10-S14 | 110.7 |

CP(C)/C(O)=C\C(=O)Cc1cccs1

| bond | length (Å) |
| --- | --- |
| C1-P2 | 1.838 |
| P2-C3 | 1.838 |
| P2-C4 | 1.841 |
| C4-O5 | 1.357 |
| C4=C6 | 1.353 |
| C6-C7 | 1.457 |
| C7=O8 | 1.221 |
| C7-C9 | 1.523 |
| C9-C10 | 1.500 |
| C10:C11 | 1.369 |
| C11:C12 | 1.421 |
| C12:C13 | 1.366 |
| C13:S14 | 1.712 |
| S14:C10 | 1.718 |
| C1-H15 | 1.088 |
| C1-H16 | 1.088 |
| C1-H17 | 1.090 |
| C3-H18 | 1.090 |
| C3-H19 | 1.089 |
| C3-H20 | 1.085 |
| O5-H21 | 0.964 |
| C6-H22 | 1.086 |
| C9-H23 | 1.091 |
| C9-H24 | 1.088 |
| C11-H25 | 1.080 |
| C12-H26 | 1.079 |
| C13-H27 | 1.076 |

| angle | value (degrees) |
| --- | --- |
| C1-P2-C3 | 98.6 |
| C1-P2-C4 | 98.9 |
| C3-P2-C4 | 100.1 |
| P2-C4-O5 | 113.9 |
| P2-C4-C6 | 125.3 |
| O5-C4-C6 | 120.7 |
| C4-C6-C7 | 123.1 |
| C6-C7-O8 | 123.4 |
| C6-C7-C9 | 116.1 |
| O8-C7-C9 | 120.5 |
| C7-C9-C10 | 110.3 |
| C9-C10-C11 | 127.5 |
| C9-C10-S14 | 121.7 |
| C11-C10-S14 | 110.7 |

CCOc1nc2nc(NN)ccc2cc1N(C)[C@H]1CCCCNC1

| bond | length (Å) |
| --- | --- |
| C1-C2 | 1.511 |
| C2-O3 | 1.438 |
| O3-C4 | 1.345 |
| C4:N5 | 1.306 |
| N5:C6 | 1.357 |
| C6:N7 | 1.357 |
| N7:C8 | 1.314 |
| C8-N9 | 1.379 |
| N9-N10 | 1.410 |
| C8:C11 | 1.426 |
| C11:C12 | 1.361 |
| C12:C13 | 1.416 |
| C13:C14 | 1.412 |
| C14:C15 | 1.366 |
| C15-N16 | 1.428 |
| N16-C17 | 1.463 |
| N16-C18 | 1.479 |
| C18-C19 | 1.538 |
| C19-C20 | 1.530 |
| C20-C21 | 1.529 |
| C21-C22 | 1.527 |
| C22-N23 | 1.456 |
| N23-C24 | 1.456 |
| C15:C4 | 1.434 |
| C24-C18 | 1.526 |
| C13:C6 | 1.410 |
| C1-H25 | 1.089 |
| C1-H26 | 1.090 |
| C1-H27 | 1.087 |
| C2-H28 | 1.087 |
| C2-H29 | 1.087 |
| N9-H30 | 1.005 |
| N10-H31 | 1.013 |
| N10-H32 | 1.017 |
| C11-H33 | 1.081 |
| C12-H34 | 1.082 |
| C14-H35 | 1.083 |
| C17-H36 | 1.088 |
| C17-H37 | 1.087 |
| C17-H38 | 1.096 |
| C18-H39 | 1.099 |
| C19-H40 | 1.093 |
| C19-H41 | 1.091 |
| C20-H42 | 1.091 |
| C20-H43 | 1.094 |
| C21-H44 | 1.095 |
| C21-H45 | 1.094 |
| C22-H46 | 1.093 |
| C22-H47 | 1.092 |
| N23-H48 | 1.013 |
| C24-H49 | 1.092 |
| C24-H50 | 1.090 |

| angle | value (degrees) |
| --- | --- |
| C1-C2-O3 | 111.4 |
| C2-O3-C4 | 117.2 |
| O3-C4-N5 | 119.6 |
| O3-C4-C15 | 115.4 |
| N5-C4-C15 | 125.1 |
| C4-N5-C6 | 118.4 |
| N5-C6-N7 | 115.9 |
| N5-C6-C13 | 121.6 |
| N7-C6-C13 | 122.6 |
| C6-N7-C8 | 117.8 |
| N7-C8-N9 | 117.8 |
| N7-C8-C11 | 124.1 |
| N9-C8-C11 | 118.0 |
| C8-N9-N10 | 119.5 |

C#Cc1cccc2c1S[C@H]1C[C@@H](N)[C@H](SC)CN[C@H]1C2

| bond | length (Å) |
| --- | --- |
| C1#C2 | 1.207 |
| C2-C3 | 1.429 |
| C3:C4 | 1.399 |
| C4:C5 | 1.386 |
| C5:C6 | 1.391 |
| C6:C7 | 1.390 |
| C7:C8 | 1.399 |
| C8-S9 | 1.754 |
| S9-C10 | 1.838 |
| C10-C11 | 1.527 |
| C11-C12 | 1.529 |
| C12-N13 | 1.461 |
| C12-C14 | 1.527 |
| C14-S15 | 1.822 |
| S15-C16 | 1.801 |
| C14-C17 | 1.528 |
| C17-N18 | 1.456 |
| N18-C19 | 1.454 |
| C19-C20 | 1.526 |
| C8:C3 | 1.406 |
| C19-C10 | 1.548 |
| C20-C7 | 1.495 |
| C1-H21 | 1.061 |
| C4-H22 | 1.080 |
| C5-H23 | 1.080 |
| C6-H24 | 1.082 |
| C10-H25 | 1.091 |
| C11-H26 | 1.093 |
| C11-H27 | 1.093 |
| C12-H28 | 1.102 |
| N13-H29 | 1.012 |
| N13-H30 | 1.013 |
| C14-H31 | 1.095 |
| C16-H32 | 1.088 |
| C16-H33 | 1.087 |
| C16-H34 | 1.088 |
| C17-H35 | 1.092 |
| C17-H36 | 1.091 |
| N18-H37 | 1.012 |
| C19-H38 | 1.093 |
| C20-H39 | 1.097 |
| C20-H40 | 1.089 |

| angle | value (degrees) |
| --- | --- |
| C1-C2-C3 | 179.2 |
| C2-C3-C4 | 119.7 |
| C2-C3-C8 | 121.0 |
| C4-C3-C8 | 119.3 |
| C3-C4-C5 | 120.5 |
| C4-C5-C6 | 119.8 |
| C5-C6-C7 | 120.8 |
| C6-C7-C8 | 119.4 |
| C6-C7-C20 | 122.2 |
| C8-C7-C20 | 118.4 |
| C7-C8-S9 | 120.1 |
| C7-C8-C3 | 120.2 |
| S9-C8-C3 | 119.7 |
| C8-S9-C10 | 104.1 |

CS[C@H]1CCCC[C@H]1S(C)(=O)=O

| bond | length (Å) |
| --- | --- |
| C1-S2 | 1.806 |
| S2-C3 | 1.829 |
| C3-C4 | 1.531 |
| C4-C5 | 1.525 |
| C5-C6 | 1.525 |
| C6-C7 | 1.528 |
| C7-C8 | 1.525 |
| C8-S9 | 1.794 |
| S9-C10 | 1.766 |
| S9=O11 | 1.438 |
| S9=O12 | 1.436 |
| C8-C3 | 1.531 |
| C1-H13 | 1.087 |
| C1-H14 | 1.088 |
| C1-H15 | 1.087 |
| C3-H16 | 1.089 |
| C4-H17 | 1.089 |
| C4-H18 | 1.095 |
| C5-H19 | 1.094 |
| C5-H20 | 1.090 |
| C6-H21 | 1.090 |
| C6-H22 | 1.094 |
| C7-H23 | 1.090 |
| C7-H24 | 1.093 |
| C8-H25 | 1.097 |
| C10-H26 | 1.088 |
| C10-H27 | 1.086 |
| C10-H28 | 1.086 |

| angle | value (degrees) |
| --- | --- |
| C1-S2-C3 | 100.0 |
| S2-C3-C4 | 110.1 |
| S2-C3-C8 | 113.8 |
| C4-C3-C8 | 107.9 |
| C3-C4-C5 | 111.6 |
| C4-C5-C6 | 111.2 |
| C5-C6-C7 | 111.3 |
| C6-C7-C8 | 109.5 |
| C7-C8-S9 | 112.9 |
| C7-C8-C3 | 112.7 |
| S9-C8-C3 | 115.0 |
| C8-S9-C10 | 107.5 |
| C8-S9-O11 | 107.8 |
| C8-S9-O12 | 106.3 |

CS[C@H]1CCCC[C@@H]1S(C)(=O)=O

| bond | length (Å) |
| --- | --- |
| C1-S2 | 1.805 |
| S2-C3 | 1.825 |
| C3-C4 | 1.531 |
| C4-C5 | 1.522 |
| C5-C6 | 1.520 |
| C6-C7 | 1.522 |
| C7-C8 | 1.534 |
| C8-S9 | 1.811 |
| S9-C10 | 1.766 |
| S9=O11 | 1.437 |
| S9=O12 | 1.439 |
| C8-C3 | 1.533 |
| C1-H13 | 1.088 |
| C1-H14 | 1.086 |
| C1-H15 | 1.087 |
| C3-H16 | 1.091 |
| C4-H17 | 1.090 |
| C4-H18 | 1.095 |
| C5-H19 | 1.090 |
| C5-H20 | 1.094 |
| C6-H21 | 1.094 |
| C6-H22 | 1.090 |
| C7-H23 | 1.094 |
| C7-H24 | 1.087 |
| C8-H25 | 1.095 |
| C10-H26 | 1.084 |
| C10-H27 | 1.087 |
| C10-H28 | 1.088 |

| angle | value (degrees) |
| --- | --- |
| C1-S2-C3 | 101.0 |
| S2-C3-C4 | 108.2 |
| S2-C3-C8 | 114.0 |
| C4-C3-C8 | 110.3 |
| C3-C4-C5 | 112.6 |
| C4-C5-C6 | 110.5 |
| C5-C6-C7 | 110.8 |
| C6-C7-C8 | 111.2 |
| C7-C8-S9 | 106.7 |
| C7-C8-C3 | 111.1 |
| S9-C8-C3 | 113.2 |
| C8-S9-C10 | 106.9 |
| C8-S9-O11 | 107.4 |
| C8-S9-O12 | 107.9 |